## Geometry (computed, gas phase, Å, at the energy minimum)

25
C9H15Cl
H 0.878 1.463 0.050
C -0.323 -1.773 -3.386
C -0.888 -1.583 -2.020
H -0.208 0.521 -1.957
C -0.416 -0.179 0.085
H -0.907 -0.929 0.701
H -2.791 -0.937 -1.081
Cl -1.244 -3.004 -4.312
H 2.758 1.344 1.909
C -2.063 -0.677 -1.835
H 0.750 2.929 2.241
C -0.700 -0.235 -1.358
H 0.706 -2.120 -3.359
H -0.376 -0.853 -3.963
H 2.393 0.586 3.458
H 0.128 -0.038 2.622
C 0.684 0.768 2.135
H -0.842 2.248 2.585
H 0.447 2.147 3.793
C 0.228 2.101 2.726
H 2.511 -0.401 1.995
C 0.389 0.712 0.667
H -0.826 -2.445 -1.370
C 2.175 0.557 2.391
H -2.465 -0.201 -2.718
SMILES: CC(C)/C=C/[C@@H]1C[C@H]1CCl